# Calculated bond lengths and angles (isolated molecules, atoms numbered as in the SMILES, hydrogens last)

## O=[N+]([O-])[C@H]1CCCC[C@H]2CCCC[C@@H]2C1

bond: length (Å)
O1=N2: 1.223
N2-O3: 1.221
N2-C4: 1.515
C4-C5: 1.527
C5-C6: 1.535
C6-C7: 1.531
C7-C8: 1.536
C8-C9: 1.533
C9-C10: 1.530
C10-C11: 1.525
C11-C12: 1.524
C12-C13: 1.525
C13-C14: 1.532
C14-C15: 1.528
C15-C4: 1.530
C14-C9: 1.539

angle: value (degrees)
O1-N2-O3: 124.9
O1-N2-C4: 117.3
O3-N2-C4: 117.9
N2-C4-C5: 106.7
N2-C4-C15: 106.3
C5-C4-C15: 118.4
C4-C5-C6: 117.4
C5-C6-C7: 118.4
C6-C7-C8: 118.8
C7-C8-C9: 119.1
C8-C9-C10: 111.9
C8-C9-C14: 117.6
C10-C9-C14: 108.8
C9-C10-C11: 111.3

## O=[N+]([O-])[C@H]1CCCC[C@@H]2CCCC[C@H]2C1

bond: length (Å)
O1=N2: 1.222
N2-O3: 1.222
N2-C4: 1.507
C4-C5: 1.526
C5-C6: 1.535
C6-C7: 1.533
C7-C8: 1.527
C8-C9: 1.528
C9-C10: 1.528
C10-C11: 1.525
C11-C12: 1.524
C12-C13: 1.524
C13-C14: 1.530
C14-C15: 1.536
C15-C4: 1.526
C14-C9: 1.535

angle: value (degrees)
O1-N2-O3: 125.0
O1-N2-C4: 117.2
O3-N2-C4: 117.8
N2-C4-C5: 107.4
N2-C4-C15: 106.5
C5-C4-C15: 118.9
C4-C5-C6: 114.1
C5-C6-C7: 114.9
C6-C7-C8: 117.1
C7-C8-C9: 118.1
C8-C9-C10: 112.5
C8-C9-C14: 115.5
C10-C9-C14: 109.7
C9-C10-C11: 111.2

## O=[N+]([O-])[C@H]1CCCC[C@H]2CCO[C@H]2C1

bond: length (Å)
O1=N2: 1.221
N2-O3: 1.222
N2-C4: 1.512
C4-C5: 1.525
C5-C6: 1.534
C6-C7: 1.526
C7-C8: 1.528
C8-C9: 1.532
C9-C10: 1.546
C10-C11: 1.518
C11-O12: 1.417
O12-C13: 1.423
C13-C14: 1.517
C14-C4: 1.513
C13-C9: 1.560

angle: value (degrees)
O1-N2-O3: 124.9
O1-N2-C4: 118.8
O3-N2-C4: 116.2
N2-C4-C5: 107.1
N2-C4-C14: 110.3
C5-C4-C14: 115.6
C4-C5-C6: 114.6
C5-C6-C7: 114.6
C6-C7-C8: 118.1
C7-C8-C9: 117.1
C8-C9-C10: 110.5
C8-C9-C13: 118.1
C10-C9-C13: 102.2
C9-C10-C11: 104.0

## O=[N+]([O-])[C@H]1CCCC[C@@H]2CCO[C@H]2C1

bond: length (Å)
O1=N2: 1.221
N2-O3: 1.222
N2-C4: 1.507
C4-C5: 1.532
C5-C6: 1.534
C6-C7: 1.526
C7-C8: 1.526
C8-C9: 1.526
C9-C10: 1.530
C10-C11: 1.514
C11-O12: 1.423
O12-C13: 1.431
C13-C14: 1.525
C14-C4: 1.528
C13-C9: 1.542

angle: value (degrees)
O1-N2-O3: 125.1
O1-N2-C4: 117.1
O3-N2-C4: 117.7
N2-C4-C5: 108.4
N2-C4-C14: 105.6
C5-C4-C14: 116.0
C4-C5-C6: 113.9
C5-C6-C7: 117.7
C6-C7-C8: 117.2
C7-C8-C9: 116.2
C8-C9-C10: 113.6
C8-C9-C13: 114.5
C10-C9-C13: 102.8
C9-C10-C11: 101.5

## O=[N+]([O-])[C@H]1CCCC[C@H]2CCSC[C@H]2C1

bond: length (Å)
O1=N2: 1.222
N2-O3: 1.222
N2-C4: 1.506
C4-C5: 1.527
C5-C6: 1.534
C6-C7: 1.538
C7-C8: 1.528
C8-C9: 1.527
C9-C10: 1.531
C10-C11: 1.520
C11-S12: 1.805
S12-C13: 1.802
C13-C14: 1.530
C14-C15: 1.539
C15-C4: 1.524
C14-C9: 1.538

angle: value (degrees)
O1-N2-O3: 125.1
O1-N2-C4: 117.7
O3-N2-C4: 117.2
N2-C4-C5: 107.0
N2-C4-C15: 107.2
C5-C4-C15: 118.1
C4-C5-C6: 113.9
C5-C6-C7: 115.8
C6-C7-C8: 118.5
C7-C8-C9: 117.9
C8-C9-C10: 108.6
C8-C9-C14: 113.2
C10-C9-C14: 112.6
C9-C10-C11: 114.0

## O=[N+]([O-])[C@H]1CCCC[C@H]2CCSC[C@@H]2C1

bond: length (Å)
O1=N2: 1.221
N2-O3: 1.220
N2-C4: 1.527
C4-C5: 1.524
C5-C6: 1.535
C6-C7: 1.533
C7-C8: 1.527
C8-C9: 1.530
C9-C10: 1.529
C10-C11: 1.520
C11-S12: 1.804
S12-C13: 1.803
C13-C14: 1.528
C14-C15: 1.540
C15-C4: 1.523
C14-C9: 1.538

angle: value (degrees)
O1-N2-O3: 124.5
O1-N2-C4: 117.8
O3-N2-C4: 117.6
N2-C4-C5: 109.3
N2-C4-C15: 109.4
C5-C4-C15: 118.7
C4-C5-C6: 116.4
C5-C6-C7: 114.7
C6-C7-C8: 117.0
C7-C8-C9: 118.0
C8-C9-C10: 111.1
C8-C9-C14: 115.2
C10-C9-C14: 111.2
C9-C10-C11: 112.6